Enthalpies of isomers, computed (isolated molecules, 298.15 K):

C17H15F (±1.2 kJ/mol)

isomer: relative enthalpy (kJ/mol)
- Cc1ccc(/C=C/C=C/c2ccc(F)cc2)cc1: 0.0
- Cc1ccc(/C=C/C=C\c2ccc(F)cc2)cc1: 8.8
- Cc1ccc(/C=C\C=C\c2ccc(F)cc2)cc1: 9.0
- Cc1ccc(/C=C\C=C/c2ccc(F)cc2)cc1: 17.5

C8H10OS (±1.9 kJ/mol)

- Oc1cccc(CCS)c1: 0.0
- OCSCc1ccccc1: 23.9
- Cc1cccc([S@@](C)=O)c1: 69.7
- OCC/C=C/c1cccs1: 81.8

C7H13NO3 (±2 kJ/mol)

- CCCOC(=O)[C@@H](N)C(C)=O: 0.0
- CC(C)COC(=O)[C@@H](N)C=O: 22.3
- CC(C)[C@@H](N)C(=O)OCC=O: 30.4
- N[C@@H](CO)C(=O)OCC1CC1: 94.7
- N[C@@H](C(=O)OCCO)C1CC1: 104.8
- COCOC(=O)[C@@H](N)C1CC1: 133.3

C5H10N2O2 (±0.8 kJ/mol)

- NC[C@@H]1C(=O)OC[C@H]1N: 0.0
- NC[C@@H]1C(=O)OC[C@@H]1N: 4.0